# Computed isomers (gas phase, 298.15 K)

## C16H31NOSSi (±1.3 kJ/mol)

isomer	enthalpy above the lowest of these (kJ/mol)
CC(=O)N(C)[C@@H]1SCC[C@@H]2CCC[C@H]([Si](C)(C)C)C[C@@H]21	5
CC(=O)N(C)[C@@H]1SCC[C@H]2CCC[C@H]([Si](C)(C)C)C[C@@H]21	0
CC(=O)N(C)[C@@H]1SCC[C@H]2CCC[C@@H]([Si](C)(C)C)C[C@@H]21	4

## C8H11NO (±0.8 kJ/mol)

isomer	enthalpy above the lowest of these (kJ/mol)
C#C[C@@H]1CC[C@@H](CN)C1=O	0
C#C[C@@H]1CC[C@H](CN)C1=O	3

## C14H22N6S2 (±1.3 kJ/mol)

isomer	enthalpy above the lowest of these (kJ/mol)
CS[C@@H](N(C)C)N(C)c1nc2c(c3snnc13)C[C@H](C)CN2	1
CS[C@@H](N(C)C)N(C)c1nc2c(c3snnc13)C[C@@H](C)CN2	0

## C12H11NO4S (±3 kJ/mol)

isomer	enthalpy above the lowest of these (kJ/mol)
CC(=O)Oc1ccc2ccc(S(C)(=O)=O)nc2c1	0
COC(=O)c1ccc2ccc(S(C)(=O)=O)nc2c1	0